## Computed vibrations (isolated molecules, harmonic)

### N#CCNC(=O)Nc1ccc(F)cc1, C9H8FN3O

Harmonic vibrations (cm^-1): 20, 31, 59, 74, 84, 176, 240, 278, 324, 338, 369, 380, 427, 432, 447, 511, 517, 576, 587, 642, 688, 732, 773, 802, 831, 850, 870, 914, 928, 960, 978, 1033, 1056, 1110, 1165, 1174, 1251, 1270, 1293, 1312, 1321, 1343, 1394, 1425, 1462, 1478, 1552, 1558, 1644, 1661, 1773, 2295, 3092, 3149, 3196, 3202, 3220, 3221, 3610, 3637
Zero-point energy: 4.447 eV
Entropy at 298.15 K (vibrations below 60 cm^-1 counted as 60): 473.3 J/(mol K)
Rotational constants (GHz): 1.343, 0.331, 0.309

### N#CCNC(=O)Nc1ccc(N)cc1, C9H10N4O

Harmonic vibrations (cm^-1): 15, 25, 38, 54, 83, 170, 237, 278, 296, 327, 339, 354, 377, 380, 425, 435, 496, 521, 569, 583, 612, 650, 681, 738, 766, 815, 832, 844, 867, 914, 929, 961, 976, 1032, 1057, 1087, 1142, 1174, 1191, 1261, 1288, 1310, 1317, 1340, 1352, 1390, 1438, 1468, 1476, 1558, 1564, 1630, 1657, 1676, 1766, 2293, 3085, 3140, 3177, 3178, 3194, 3199, 3575, 3623, 3642, 3679
Zero-point energy: 5.117 eV
Entropy at 298.15 K (vibrations below 60 cm^-1 counted as 60): 484.4 J/(mol K)
Rotational constants (GHz): 1.262, 0.368, 0.311

### N#CCNC(=O)Nc1ccccc1, C9H9N3O

Harmonic vibrations (cm^-1): 25, 35, 64, 86, 107, 231, 242, 295, 339, 364, 396, 416, 473, 496, 524, 577, 624, 644, 690, 714, 767, 782, 842, 855, 914, 926, 933, 989, 1007, 1019, 1048, 1058, 1100, 1166, 1174, 1196, 1254, 1293, 1322, 1338, 1358, 1394, 1444, 1462, 1507, 1539, 1555, 1637, 1653, 1770, 2295, 3092, 3149, 3184, 3190, 3199, 3206, 3215, 3608, 3631
Zero-point energy: 4.675 eV
Entropy at 298.15 K (vibrations below 60 cm^-1 counted as 60): 453.7 J/(mol K)
Rotational constants (GHz): 1.511, 0.429, 0.404